# Geometry and vibrations (calculated, isolated molecules, Å, at the energy minimum)

## C=CCC/C(O)=C\Cl, C6H9ClO

17
C=CCC/C(O)=C\Cl C6H9ClO
C -1.9607 -2.2289 -0.7124
C -1.4491 -1.0620 -1.0999
C -0.1097 -0.5473 -0.6788
C -0.2351 0.7416 0.1456
C 1.1005 1.2927 0.5026
O 1.6909 1.9233 -0.5576
C 1.7156 1.1848 1.6832
Cl 1.0157 0.3652 3.0302
H -1.4075 -2.8922 -0.0603
H -2.9393 -2.5520 -1.0360
H -2.0321 -0.4180 -1.7505
H 0.4077 -1.3035 -0.0866
H 0.5036 -0.3394 -1.5579
H -0.7682 1.4969 -0.4346
H -0.8053 0.5434 1.0500
H 2.5779 2.1999 -0.3127
H 2.6953 1.5955 1.8757

Vibrational wavenumbers, cm⁻¹: 24, 62, 94, 166, 217, 229, 313, 393, 414, 442, 480, 601, 647, 761, 781, 838, 937, 940, 957, 995, 1022, 1048, 1122, 1212, 1229, 1254, 1281, 1319, 1328, 1366, 1416, 1459, 1486, 1500, 1695, 1709, 3039, 3056, 3087, 3130, 3140, 3148, 3204, 3236, 3822
Zero-point energy: 86.6 kcal/mol
Entropy at 298.15 K (vibrations below 60 cm^-1 counted as 60): 403.0 J/(mol K)
Rotational constants (GHz): 2.206, 0.934, 0.686

## C=CN1[C@@H](F)O[C@@H](S(N)(=O)=O)C[C@@H]1P(C)C, C8H16FN2O3PS

32
C=CN1[C@@H](F)O[C@@H](S(N)(=O)=O)C[C@@H]1P(C)C C8H16FN2O3PS
C 2.0364 -1.9820 2.2543
C 1.2855 -1.8430 1.1567
N 0.4527 -0.7715 0.8424
C 0.3373 0.2765 1.7735
F 1.5497 1.0075 1.8470
O -0.6780 1.1555 1.5036
C -0.7531 1.6836 0.1862
S -0.5258 3.4735 0.2503
N 0.9312 3.7629 0.9098
O -0.4603 3.8896 -1.1136
O -1.4998 3.9782 1.1546
C 0.1910 1.0052 -0.7862
C 0.1224 -0.5025 -0.5573
P -1.5698 -1.1799 -0.9862
C -1.4418 -1.0633 -2.8164
C -1.2239 -2.9710 -0.7919
H 2.5791 -2.9021 2.3973
H 2.1374 -1.2123 3.0033
H 1.2637 -2.6270 0.4129
H 0.1787 -0.1120 2.7753
H -1.7894 1.5713 -0.1360
H 1.7018 3.4856 0.3202
H 1.0131 3.4137 1.8544
H -0.0994 1.2691 -1.8001
H 1.2168 1.3409 -0.6280
H 0.8721 -0.9916 -1.1858
H -0.4866 -1.4402 -3.1879
H -2.2441 -1.6535 -3.2583
H -1.5742 -0.0337 -3.1451
H -2.0835 -3.5266 -1.1651
H -1.1018 -3.2143 0.2620
H -0.3374 -3.2864 -1.3459

Vibrational wavenumbers, cm⁻¹: 43, 48, 53, 80, 87, 122, 155, 177, 182, 190, 201, 208, 238, 249, 256, 275, 282, 293, 334, 396, 443, 465, 474, 494, 537, 555, 583, 606, 659, 679, 695, 701, 730, 734, 793, 829, 843, 862, 870, 878, 912, 933, 960, 966, 993, 1006, 1032, 1091, 1098, 1111, 1178, 1193, 1213, 1242, 1269, 1286, 1316, 1320, 1330, 1338, 1356, 1374, 1389, 1393, 1427, 1453, 1466, 1470, 1471, 1478, 1484, 1491, 1594, 1686, 3020, 3023, 3026, 3065, 3078, 3111, 3112, 3127, 3134, 3136, 3138, 3177, 3199, 3271, 3539, 3652
Zero-point energy: 159.3 kcal/mol
Entropy at 298.15 K (vibrations below 60 cm^-1 counted as 60): 564.3 J/(mol K)
Rotational constants (GHz): 0.632, 0.335, 0.247

## C[Si](C)(C)[C@@H](NO)C(=O)O, C5H13NO3Si

23
C[Si](C)(C)[C@@H](NO)C(=O)O C5H13NO3Si
C 2.1033 -0.5127 1.1767
Si 0.6241 -0.6275 0.0569
C 1.1092 -0.4388 -1.7344
C -0.2963 -2.2251 0.3172
C -0.5087 0.8583 0.4994
N 0.1873 2.0582 0.0749
O -0.5535 3.2265 0.4371
C -1.8880 0.7599 -0.0753
O -2.2795 1.3993 -1.0250
O -2.6696 -0.1237 0.5701
H 2.5592 0.4741 1.1024
H 2.8517 -1.2600 0.9096
H 1.8217 -0.6787 2.2172
H 1.6813 -1.3068 -2.0656
H 0.2321 -0.3548 -2.3786
H 1.7321 0.4429 -1.8890
H -1.1359 -2.3251 -0.3700
H 0.3775 -3.0675 0.1505
H -0.6865 -2.3007 1.3322
H -0.5891 0.8644 1.5887
H 0.2246 2.0694 -0.9401
H -1.3716 3.1789 -0.0774
H -3.5255 -0.1104 0.1225

Vibrational wavenumbers, cm⁻¹: 30, 65, 112, 126, 145, 149, 172, 174, 183, 193, 217, 237, 252, 297, 376, 520, 541, 556, 620, 641, 684, 701, 706, 710, 747, 773, 821, 847, 869, 876, 892, 953, 1044, 1110, 1161, 1200, 1291, 1292, 1297, 1300, 1392, 1402, 1456, 1458, 1462, 1468, 1472, 1479, 1517, 1778, 3027, 3032, 3033, 3068, 3109, 3113, 3114, 3115, 3125, 3127, 3476, 3701, 3763
Zero-point energy: 116.6 kcal/mol
Entropy at 298.15 K (vibrations below 60 cm^-1 counted as 60): 480.5 J/(mol K)
Rotational constants (GHz): 1.379, 0.896, 0.705

## COC(=O)C[C@@H](Br)C(C)(C)C, C8H15BrO2

26
COC(=O)C[C@@H](Br)C(C)(C)C C8H15BrO2
C -2.0787 3.9113 0.6940
O -1.7583 2.5380 0.9485
C -1.1024 1.9318 -0.0482
O -0.8051 2.4728 -1.0824
C -0.8207 0.4844 0.2687
C 0.5690 0.0834 -0.1915
Br 1.8397 1.0611 0.9552
C 0.8546 -1.4256 -0.2093
C 2.2926 -1.6773 -0.6604
C 0.6206 -2.0727 1.1526
C -0.0806 -2.0616 -1.2458
H -1.1712 4.4776 0.5042
H -2.5737 4.2645 1.5907
H -2.7362 3.9913 -0.1676
H -1.5650 -0.0982 -0.2788
H -0.9603 0.3034 1.3309
H 0.7552 0.5013 -1.1790
H 2.4548 -2.7484 -0.7822
H 2.4912 -1.1930 -1.6178
H 3.0106 -1.3024 0.0655
H -0.4213 -1.9897 1.4627
H 1.2462 -1.6139 1.9173
H 0.8676 -3.1334 1.1012
H 0.1819 -3.1118 -1.3720
H 0.0149 -1.5715 -2.2159
H -1.1252 -2.0215 -0.9406

Vibrational wavenumbers, cm⁻¹: 27, 52, 53, 113, 153, 167, 176, 224, 236, 248, 266, 290, 294, 321, 360, 387, 410, 482, 500, 611, 658, 723, 788, 898, 943, 952, 956, 966, 970, 1026, 1048, 1052, 1112, 1177, 1186, 1201, 1220, 1252, 1265, 1283, 1297, 1336, 1402, 1405, 1410, 1433, 1467, 1481, 1487, 1493, 1495, 1497, 1508, 1511, 1516, 1528, 1796, 3032, 3033, 3037, 3058, 3068, 3104, 3105, 3108, 3112, 3117, 3121, 3132, 3139, 3151, 3183
Zero-point energy: 139.5 kcal/mol
Entropy at 298.15 K (vibrations below 60 cm^-1 counted as 60): 486.6 J/(mol K)
Rotational constants (GHz): 1.138, 0.522, 0.419

## CCCCc1cccc(CC)c1, C12H18

30
CCCCc1cccc(CC)c1 C12H18
C -2.0226 0.1870 3.2489
C -0.9777 -0.3141 2.2630
C -1.4029 -1.6036 1.5762
C -0.3607 -2.1372 0.5895
C -0.1223 -1.2073 -0.5697
C -1.0729 -1.0891 -1.5849
C -0.8670 -0.2156 -2.6447
C 0.2899 0.5554 -2.7018
C 1.2511 0.4597 -1.6984
C 2.4761 1.3324 -1.7166
C 2.2520 2.6367 -0.9527
C 1.0287 -0.4265 -0.6437
H -2.9673 0.3882 2.7432
H -2.2143 -0.5546 4.0252
H -1.7029 1.1071 3.7364
H -0.0305 -0.4828 2.7831
H -0.7836 0.4512 1.5086
H -1.5974 -2.3681 2.3329
H -2.3464 -1.4382 1.0484
H 0.5801 -2.3040 1.1187
H -0.6893 -3.1071 0.2110
H -1.9721 -1.6916 -1.5484
H -1.6050 -0.1386 -3.4312
H 0.4494 1.2313 -3.5324
H 3.3148 0.7911 -1.2757
H 2.7478 1.5556 -2.7494
H 1.9938 2.4321 0.0861
H 3.1451 3.2604 -0.9674
H 1.4317 3.2019 -1.3939
H 1.7743 -0.5119 0.1395

Vibrational wavenumbers, cm⁻¹: 24, 30, 61, 78, 132, 166, 204, 228, 246, 280, 303, 316, 407, 434, 477, 511, 562, 641, 716, 724, 754, 791, 805, 836, 864, 904, 915, 924, 951, 991, 994, 1018, 1022, 1069, 1075, 1092, 1100, 1127, 1133, 1182, 1192, 1230, 1268, 1271, 1275, 1324, 1336, 1342, 1347, 1359, 1372, 1407, 1411, 1417, 1478, 1488, 1495, 1496, 1502, 1503, 1508, 1514, 1516, 1526, 1636, 1656, 3017, 3026, 3032, 3033, 3035, 3042, 3055, 3073, 3080, 3082, 3107, 3113, 3115, 3118, 3151, 3165, 3172, 3195
Zero-point energy: 169.5 kcal/mol
Entropy at 298.15 K (vibrations below 60 cm^-1 counted as 60): 471.0 J/(mol K)
Rotational constants (GHz): 1.262, 0.547, 0.447